Computed tautomers (gas phase, 298.15 K, from a machine-learned potential, ±1.5 kJ/mol)

| tautomer A | tautomer B | ΔH (A to B) (kJ/mol) | ΔG (A to B) (kJ/mol) |
| --- | --- | --- | --- |
| CCCC(=O)NCCl | CCCC(O)=NCCl | 55.1 | 56.3 |
| CCCC(=O)NCCl | CCC=C(O)NCCl | 95.7 | 95.3 |
| ON=CF | O=NCF | 70.0 | 69.4 |
| CC(=O)C1CCCSC1 | C=C(O)C1CCCSC1 | 46.5 | 49.1 |
| CC(=O)C1CCCSC1 | CC(O)=C1CCCSC1 | 48.2 | 48.1 |